**Enthalpies of homolysis (calculated, gas phase, 298.15 K, some bonds left out, ±2 kJ/mol)**

C=C(C)C(C)=[N+]=[N-]:

bond: radicals formed | enthalpy of homolysis (kJ/mol)
C-C: C=[C]C(C)=[N+]=[N-] + [CH3] | 338
C-C: C=C(C)[C]=[N+]=[N-] + [CH3] | 354
C-H: [CH]=C(C)C(C)=[N+]=[N-] + [H] | 472
C-H: [CH2]C(=C)C(C)=[N+]=[N-] + [H] | 378
C-H: [CH2]C(=[N+]=[N-])C(=C)C + [H] | 321

CC(=O)C(C)Cl:

C-C: [CH3] + CC(Cl)[C]=O | 357
C-C: C[C]=O + C[CH]Cl | 331
C-C: CC(=O)[CH]Cl + [CH3] | 337
C-Cl: C[CH]C(C)=O + [Cl] | 311
C-H: [CH2]C(=O)C(C)Cl + [H] | 401
C-H: C[C](Cl)C(C)=O + [H] | 361
C-H: [CH2]C(Cl)C(C)=O + [H] | 425

CN(C)c1nc(C#N)co1:

C-N: [CH3] + C[N]c1nc(C#N)co1 | 306
C-N: C[N]C + N#Cc1co[c]n1 | 464
C-C: CN(C)c1n[c]co1 + [C]#N | 578
C-H: [CH2]N(C)c1nc(C#N)co1 + [H] | 389
C-H: CN(C)c1nc(C#N)[c]o1 + [H] | 513

CNCC(=O)Nc1nn(C(C)(C)C)cc1C:

C-N: [CH3] + Cc1cn(C(C)(C)C)nc1NC(=O)C[NH] | 343
C-N: C[NH] + [CH2]C(=O)Nc1nn(C(C)(C)C)cc1C | 340
C-C: [CH2]NC + Cc1cn(C(C)(C)C)nc1N[C]=O | 345
C-N: CNC[C]=O + Cc1cn(C(C)(C)C)nc1[NH] | 347
C-N: CNCC([NH])=O + Cc1[c]nn(C(C)(C)C)c1 | 493
C-N: CNCC(=O)NC1=N[N]C=C1C + C[C](C)C | 356
C-C: CNCC(=O)Nc1nn([C](C)C)cc1C + [CH3] | 344
C-C: CNCC(=O)Nc1[c]cn(C(C)(C)C)n1 + [CH3] | 462
C-H: [CH2]NCC(=O)Nc1nn(C(C)(C)C)cc1C + [H] | 392
N-H: C[N]CC(=O)Nc1nn(C(C)(C)C)cc1C + [H] | 394
C-H: CN[CH]C(=O)Nc1nn(C(C)(C)C)cc1C + [H] | 342
N-H: CNCC(=O)[N]c1nn(C(C)(C)C)cc1C + [H] | 404
C-H: [CH2]C(C)(C)n1cc(C)c(NC(=O)CNC)n1 + [H] | 433
C-H: CNCC(=O)Nc1nn(C(C)(C)C)[c]c1C + [H] | 494
C-H: [CH2]c1cn(C(C)(C)C)nc1NC(=O)CNC + [H] | 385

CC(C)(C#CC12OCOC1CCC(C(F)(F)F)O2)C=O:

C-C: [CH3] + C[C](C#CC12OCOC1CCC(C(F)(F)F)O2)C=O | 295
C-C: C[C](C)C=O + [C]#CC12OCOC1CCC(C(F)(F)F)O2 | 465
C-C: [C]#CC(C)(C)C=O + FC(F)(F)C1CCC2OCO[C]2O1 | 514
C-C: CC(C)(C#CC12O[CH]CCC1OCO2)C=O + F[C](F)F | 407
C-F: CC(C)(C#CC12OCOC1CCC([C](F)F)O2)C=O + [F] | 534
C-C: C[C](C)C#CC12OCOC1CCC(C(F)(F)F)O2 + [CH]=O | 289
C-H: [CH2]C(C)(C#CC12OCOC1CCC(C(F)(F)F)O2)C=O + [H] | 429
C-H: CC(C)(C#CC12O[CH]OC1CCC(C(F)(F)F)O2)C=O + [H] | 401
C-H: CC(C)(C#CC12OCO[C]1CCC(C(F)(F)F)O2)C=O + [H] | 403
C-H: CC(C)(C#CC12OCOC1[CH]CC(C(F)(F)F)O2)C=O + [H] | 420
C-H: CC(C)(C#CC12OCOC1C[CH]C(C(F)(F)F)O2)C=O + [H] | 419
C-H: CC(C)(C#CC12OCOC1CC[C](C(F)(F)F)O2)C=O + [H] | 406
C-H: CC(C)([C]=O)C#CC12OCOC1CCC(C(F)(F)F)O2 + [H] | 375

C[Si](C)(C)NC(=O)Nc1ccc(F)cc1:

C-Si: [CH3] + C[Si](C)NC(=O)Nc1ccc(F)cc1 | 396
N-Si: C[Si](C)C + [NH]C(=O)Nc1ccc(F)cc1 | 475
C-N: C[Si](C)(C)[NH] + O=[C]Nc1ccc(F)cc1 | 437
C-N: C[Si](C)(C)N[C]=O + [NH]c1ccc(F)cc1 | 338
C-N: C[Si](C)(C)NC([NH])=O + Fc1cc[c]cc1 | 443
C-F: C[Si](C)(C)NC(=O)Nc1cc[c]cc1 + [F] | 529
C-H: [CH2][Si](C)(C)NC(=O)Nc1ccc(F)cc1 + [H] | 425
N-H: C[Si](C)(C)[N]C(=O)Nc1ccc(F)cc1 + [H] | 455
N-H: C[Si](C)(C)NC(=O)[N]c1ccc(F)cc1 + [H] | 381
C-H: C[Si](C)(C)NC(=O)Nc1[c]cc(F)cc1 + [H] | 473
C-H: C[Si](C)(C)NC(=O)Nc1c[c]c(F)cc1 + [H] | 482

CC(C)C1C=COC=C1:

C-C: [CH3] + C[CH]C1C=COC=C1 | 371
C-C: C[CH]C + [CH]1C=COC=C1 | 261
C-H: [CH2]C(C)C1C=COC=C1 + [H] | 424
C-H: C[C](C)C1C=COC=C1 + [H] | 405
C-H: CC(C)[C]1C=COC=C1 + [H] | 313
C-H: CC(C)C1[C]=COC=C1 + [H] | 472
C-H: CC(C)C1C=[C]OC=C1 + [H] | 474

COC(=O)c1ccc(C(C)=O)[nH]1:

C-O: [CH3] + CC(=O)c1ccc(C([O])=O)[nH]1 | 375
C-O: C[O] + CC(=O)c1ccc([C]=O)[nH]1 | 424
C-C: CO[C]=O + CC(=O)c1cc[c][nH]1 | 486
C-C: COC(=O)c1cc[c][nH]1 + C[C]=O | 455
C-C: COC(=O)c1ccc([C]=O)[nH]1 + [CH3] | 367
C-H: [CH2]OC(=O)c1ccc(C(C)=O)[nH]1 + [H] | 415
C-H: COC(=O)c1[c]cc(C(C)=O)[nH]1 + [H] | 503
C-H: COC(=O)c1c[c]c(C(C)=O)[nH]1 + [H] | 499
C-H: [CH2]C(=O)c1ccc(C(=O)OC)[nH]1 + [H] | 403
N-H: COC(=O)C1=CC=C(C(C)=O)[N]1 + [H] | 428